Computed electron affinities of radicals (gas phase, 298.15 K, from a machine-learned potential, ±0.5 kcal/mol)

{"radical": "CC(O)(O)c1ccc([NH])cc1", "anion": "CC(O)(O)c1ccc([NH-])cc1", "electron_affinity_kcal_per_mol": 43.2}
{"radical": "CC([O])(O)c1ccc(N)cc1", "anion": "CC([O-])(O)c1ccc(N)cc1", "electron_affinity_kcal_per_mol": 59.8}
{"radical": "CC([O])(O)c1ccc(F)cc1", "anion": "CC([O-])(O)c1ccc(F)cc1", "electron_affinity_kcal_per_mol": 65.9}
{"radical": "CC([O])(O)c1ccc(Cl)cc1", "anion": "CC([O-])(O)c1ccc(Cl)cc1", "electron_affinity_kcal_per_mol": 67.5}